Calculated bonds broken and formed (isolated molecules, 298.15 K, bond dissociation enthalpies in kcal/mol, machine-learned potential, ±0.6 kcal/mol)

COC(=O)c1cc(C(C)=O)c(Cl)o1 + CCl → C + COC(=O)c1oc(Cl)c(C(C)=O)c1Cl
Broken: H-C in COC(=O)c1cc(C(C)=O)c(Cl)o1 121.7, C-Cl in CCl 83.6
Formed: H-C in C 104.7, C-Cl in COC(=O)c1oc(Cl)c(C(C)=O)c1Cl 98.1
ΔH = 205.3 - 202.8 = 2.5 kcal/mol

C#Cc1cccc(C(=O)NCC=C)c1 + OO → C#Cc1cccc(C(=O)O)c1 + C=CCNO
Broken: C-N in C#Cc1cccc(C(=O)NCC=C)c1 96.9, O-O in OO 50.1
Formed: C-O in C#Cc1cccc(C(=O)O)c1 109.8, N-O in C=CCNO 63.2
ΔH = 147.0 - 173.0 = -26.0 kcal/mol

C=CC(CCO)CC(C=C)c1ccc(C)cc1 + Cl → C=CC(Cl)c1ccc(C)cc1 + C=CC(C)CCO
Broken: C-C in C=CC(CCO)CC(C=C)c1ccc(C)cc1 68.3, Cl-H in Cl 103.0
Formed: C-Cl in C=CC(Cl)c1ccc(C)cc1 61.8, C-H in C=CC(C)CCO 102.1
ΔH = 171.3 - 163.9 = 7.4 kcal/mol